# Computed conformers (gas phase, atoms numbered as in the SMILES, hydrogens last, machine-learned potential, ±0.004 eV)

## C=C[C@@H](C[C@H](C=C)[S@@](C)=O)C(C)C

conformer,shape,energy above the lowest (eV)
1,C1-C2-C3-C4 123°; C2-C3-C4-C5 -64°; C3-C4-C5-C6 -67°; C4-C5-C6-C7 123°; C4-C5-S8-C9 -165°,0.000
2,C1-C2-C3-C4 122°; C2-C3-C4-C5 -64°; C3-C4-C5-C6 -68°; C4-C5-C6-C7 124°; C4-C5-S8-C9 -165°,0.024
3,C1-C2-C3-C4 120°; C2-C3-C4-C5 -69°; C3-C4-C5-C6 -79°; C4-C5-C6-C7 -2°; C4-C5-S8-C9 67°,0.060
4,C1-C2-C3-C4 -18°; C2-C3-C4-C5 -67°; C3-C4-C5-C6 -77°; C4-C5-C6-C7 124°; C4-C5-S8-C9 -167°,0.066
5,C1-C2-C3-C4 119°; C2-C3-C4-C5 -69°; C3-C4-C5-C6 -69°; C4-C5-C6-C7 123°; C4-C5-S8-C9 -75°,0.084

## C=C[C@H](C[C@H](C=C)C(C)C)[S@](C)=O

conformer,shape,energy above the lowest (eV)
1,C1-C2-C3-C4 -126°; C2-C3-C4-C5 158°; C3-C4-C5-C6 -60°; C4-C5-C6-C7 113°; C4-C5-C8-C9 -179°,0.000
2,C1-C2-C3-C4 -126°; C2-C3-C4-C5 152°; C3-C4-C5-C6 -72°; C4-C5-C6-C7 -5°; C4-C5-C8-C9 -69°,0.012
3,C1-C2-C3-C4 35°; C2-C3-C4-C5 62°; C3-C4-C5-C6 178°; C4-C5-C6-C7 118°; C4-C5-C8-C9 58°,0.025
4,C1-C2-C3-C4 -120°; C2-C3-C4-C5 -43°; C3-C4-C5-C6 -61°; C4-C5-C6-C7 131°; C4-C5-C8-C9 70°,0.025
5,C1-C2-C3-C4 -2°; C2-C3-C4-C5 179°; C3-C4-C5-C6 -63°; C4-C5-C6-C7 119°; C4-C5-C8-C9 -71°,0.041

## C=C[C@@H](C[C@H](C=C)[S@](C)=O)C(F)F

conformer,shape,energy above the lowest (eV)
1,C1-C2-C3-C4 122°; C2-C3-C4-C5 -64°; C3-C4-C5-C6 -77°; C4-C5-C6-C7 -6°; C4-C5-S8-C9 61°,0.000
2,C1-C2-C3-C4 118°; C2-C3-C4-C5 -66°; C3-C4-C5-C6 -73°; C4-C5-C6-C7 140°; C4-C5-S8-C9 67°,0.028
3,C1-C2-C3-C4 118°; C2-C3-C4-C5 -68°; C3-C4-C5-C6 -73°; C4-C5-C6-C7 -9°; C4-C5-S8-C9 -74°,0.058
4,C1-C2-C3-C4 112°; C2-C3-C4-C5 175°; C3-C4-C5-C6 175°; C4-C5-C6-C7 118°; C4-C5-S8-C9 174°,0.058

## C=C[C@H](C[C@H](C=C)C(F)F)[S@@](C)=O

conformer,shape,energy above the lowest (eV)
1,C1-C2-C3-C4 -119°; C2-C3-C4-C5 177°; C3-C4-C5-C6 -60°; C4-C5-C6-C7 118°; C4-C5-C8-F9 65°,0.000
2,C1-C2-C3-C4 -119°; C2-C3-C4-C5 60°; C3-C4-C5-C6 -170°; C4-C5-C6-C7 121°; C4-C5-C8-F9 -66°,0.013
3,C1-C2-C3-C4 -121°; C2-C3-C4-C5 172°; C3-C4-C5-C6 -71°; C4-C5-C6-C7 -9°; C4-C5-C8-F9 -179°,0.048
4,C1-C2-C3-C4 -144°; C2-C3-C4-C5 149°; C3-C4-C5-C6 -72°; C4-C5-C6-C7 115°; C4-C5-C8-F9 178°,0.057
5,C1-C2-C3-C4 6°; C2-C3-C4-C5 178°; C3-C4-C5-C6 -56°; C4-C5-C6-C7 -94°; C4-C5-C8-F9 -65°,0.071

## C=C[C@H](C[C@H](C=C)C(F)F)[S@](C)=O

conformer,shape,energy above the lowest (eV)
1,C1-C2-C3-C4 -1°; C2-C3-C4-C5 178°; C3-C4-C5-C6 -63°; C4-C5-C6-C7 119°; C4-C5-C8-F9 57°,0.000
2,C1-C2-C3-C4 -124°; C2-C3-C4-C5 63°; C3-C4-C5-C6 -166°; C4-C5-C6-C7 119°; C4-C5-C8-F9 -65°,0.022
3,C1-C2-C3-C4 -126°; C2-C3-C4-C5 156°; C3-C4-C5-C6 -67°; C4-C5-C6-C7 -11°; C4-C5-C8-F9 -60°,0.039
4,C1-C2-C3-C4 -121°; C2-C3-C4-C5 59°; C3-C4-C5-C6 -168°; C4-C5-C6-C7 124°; C4-C5-C8-F9 -65°,0.051
5,C1-C2-C3-C4 30°; C2-C3-C4-C5 159°; C3-C4-C5-C6 -70°; C4-C5-C6-C7 -10°; C4-C5-C8-F9 56°,0.062

## C=C[C@@H](C[C@H](C=C)[S@@](C)=O)C(N)=O

conformer,shape,energy above the lowest (eV)
1,C1-C2-C3-C4 111°; C2-C3-C4-C5 173°; C3-C4-C5-C6 -173°; C4-C5-C6-C7 119°; C4-C5-S8-C9 -172°; hydrogen bond N12-H···O10 2.02 Å,0.000
2,C1-C2-C3-C4 3°; C2-C3-C4-C5 175°; C3-C4-C5-C6 -173°; C4-C5-C6-C7 118°; C4-C5-S8-C9 -175°; hydrogen bond N12-H···O10 2.01 Å,0.076
3,C1-C2-C3-C4 120°; C2-C3-C4-C5 -94°; C3-C4-C5-C6 64°; C4-C5-C6-C7 129°; C4-C5-S8-C9 -151°; hydrogen bond N12-H···O10 2.02 Å,0.100
4,C1-C2-C3-C4 125°; C2-C3-C4-C5 -66°; C3-C4-C5-C6 -68°; C4-C5-C6-C7 124°; C4-C5-S8-C9 -167°,0.129
5,C1-C2-C3-C4 121°; C2-C3-C4-C5 -162°; C3-C4-C5-C6 -64°; C4-C5-C6-C7 126°; C4-C5-S8-C9 -165°,0.170